Enthalpies of isomers, calculated (isolated molecules, 298.15 K, machine-learned potential, ±1.2 kJ/mol):

**C7H11N**

isomer,ΔH relative to the lowest isomer listed (kJ/mol)
C1=CN(C2CC2)CC1,0.0
C=C[C@H]1CN1C(=C)C,48.4
C#CN1C[C@H]1C(C)C,127.3

**C6H11BO3**

isomer,ΔH relative to the lowest isomer listed (kJ/mol)
OB(O)[C@H]1C[C@H]2CCO[C@H]21,0.0
OB(O)[C@H]1C[C@@H]2CCO[C@@H]21,15.0
OB(O)[C@H]1C[C@@H]2CCO[C@H]21,103.5
OB(O)[C@H]1C[C@H]2CCO[C@@H]21,117.4